# Computed bonds broken and formed (gas phase, 298.15 K, bond dissociation enthalpies in kJ/mol, ±2 kJ/mol)

COC(=O)CCC=O + OO → O=CO + COC(=O)CCO
Broken: C-C in COC(=O)CCC=O 354.6, O-O in OO 209.5
Formed: C-O in O=CO 456.8, C-O in COC(=O)CCO 403.5
ΔH = 564.1 - 860.3 = -296.2 kJ/mol